**Bond dissociation enthalpies of COCCC(CC1CC1)NC(C)=O (calculated, gas phase, 298.15 K, ±0.02 eV)**

| bond | radicals formed | bond dissociation enthalpy (eV) |
| --- | --- | --- |
| C-O | methyl radical ([CH3]) + CC(=O)NC(CC[O])CC1CC1 | 3.638 |
| C-O | methoxy radical (C[O]) + [CH2]CC(CC1CC1)NC(C)=O | 3.745 |
| C-C | [CH2]OC + [CH2]C(CC1CC1)NC(C)=O | 3.800 |
| C-C | [CH2]COC + CC(=O)N[CH]CC1CC1 | 3.660 |
| C-C | COCC[CH]NC(C)=O + [CH2]C1CC1 | 3.417 |
| C-C | [CH2]C(CCOC)NC(C)=O + [CH]1CC1 | 4.276 |
| C-N | COCC[CH]CC1CC1 + CC([NH])=O | 4.222 |
| C-N | COCCC([NH])CC1CC1 + acetyl radical (C[C]=O) | 4.202 |
| C-C | COCCC(CC1CC1)N[C]=O + methyl radical ([CH3]) | 3.774 |
| C-H | [CH2]OCCC(CC1CC1)NC(C)=O + hydrogen atom ([H]) | 4.193 |
| C-H | CO[CH]CC(CC1CC1)NC(C)=O + hydrogen atom ([H]) | 4.094 |
| C-H | COC[CH]C(CC1CC1)NC(C)=O + hydrogen atom ([H]) | 4.341 |
| C-H | COCC[C](CC1CC1)NC(C)=O + hydrogen atom ([H]) | 4.025 |
| C-H | COCCC([CH]C1CC1)NC(C)=O + hydrogen atom ([H]) | 4.228 |
| C-H | COCCC(C[C]1CC1)NC(C)=O + hydrogen atom ([H]) | 4.543 |
| C-H | COCCC(CC1[CH]C1)NC(C)=O + hydrogen atom ([H]) | 4.720 |
| N-H | COCCC(CC1CC1)[N]C(C)=O + hydrogen atom ([H]) | 4.640 |
| C-H | [CH2]C(=O)NC(CCOC)CC1CC1 + hydrogen atom ([H]) | 4.260 |